Distorted molecules: calculated positions (Å) and forces (eV/Å, ±0.009); atoms in the order of the SMILES, hydrogens last

**CO/C=C/[C@@H]1C[C@H]1c1ccc(N)cc1**

Energy above the relaxed shape: 5.969 eV

atom x y z Fx Fy Fz
C1 1.583 2.643 4.108 6.220 0.838 3.680
O2 2.686 2.158 3.418 2.525 0.905 0.913
C3 2.487 1.345 2.439 -5.319 -2.918 -2.977
C4 1.243 0.862 1.971 1.443 1.902 3.092
C5 1.072 -0.148 0.883 -3.450 2.002 8.773
C6 1.928 -0.174 -0.128 4.644 -0.457 -5.012
C7 0.588 0.373 -0.319 -3.134 2.464 -5.576
C8 -0.446 -0.413 -1.156 -0.797 7.282 -0.700
C9 -1.412 0.402 -1.919 -0.061 -2.550 0.149
C10 -2.420 -0.333 -2.672 2.421 5.132 2.127
C11 -2.437 -1.641 -2.526 -3.885 -5.200 -2.894
N12 -3.378 -2.430 -3.363 2.890 19.227 -5.766
C13 -1.543 -2.410 -1.846 -0.816 -0.684 -1.383
C14 -0.579 -1.707 -1.256 4.752 -5.552 3.984
H15 2.048 3.343 4.860 -0.829 -0.613 -0.743
H16 1.146 1.892 4.587 -2.314 -3.053 1.982
H17 1.055 3.110 3.473 -4.510 3.527 -4.208
H18 3.260 0.977 1.853 2.196 -0.084 -0.241
H19 0.364 1.258 2.571 0.739 -0.944 -1.203
H20 0.480 -0.958 1.207 0.016 -1.375 0.338
H21 2.050 -1.072 -0.612 0.524 -2.040 -1.050
H22 2.783 0.444 -0.264 0.324 0.572 0.391
H23 0.526 1.485 -0.595 0.111 -1.724 1.080
H24 -1.421 1.499 -1.906 0.197 -0.577 0.006
H25 -3.117 0.278 -3.204 -0.482 -0.268 -0.450
H26 -3.702 -3.144 -3.157 -6.016 -15.611 5.451
H27 -4.401 -1.813 -3.650 4.283 -2.009 1.112
H28 -1.539 -3.478 -2.040 0.066 0.190 0.576
H29 0.233 -2.380 -0.647 -1.739 1.615 -1.449

**O=C(CC(F)(F)F)SCF**

Energy above the relaxed shape: 0.152 eV

atom x y z Fx Fy Fz
O1 -1.418 -0.216 -0.616 0.030 -0.010 0.021
C2 -0.467 -0.119 0.112 -0.027 -0.039 -0.041
C3 -0.148 1.149 0.883 -0.010 0.016 -0.014
C4 0.517 2.187 0.009 0.005 -0.015 -0.012
F5 0.736 3.305 0.707 0.006 0.009 0.009
F6 -0.226 2.507 -1.047 0.005 0.005 0.012
F7 1.700 1.759 -0.445 -0.009 -0.004 -0.005
S8 0.703 -1.429 0.398 0.059 0.035 0.069
C9 -0.048 -2.690 -0.627 1.577 -1.594 2.821
F10 -1.002 -3.394 0.066 -0.036 -0.067 0.068
H11 -1.082 1.569 1.247 -0.004 -0.005 -0.003
H12 0.517 0.949 1.720 0.009 0.002 0.017
H13 0.739 -3.373 -0.931 0.049 -0.030 0.035
H14 -0.483 -2.245 -1.409 -1.654 1.697 -2.975

**Nc1ccc(CCOO)cc1**

Energy above the relaxed shape: 8.426 eV

atom x y z Fx Fy Fz
N1 -0.916 -3.396 0.574 -2.954 -5.347 0.941
C2 -0.888 -2.164 0.127 1.401 5.993 0.199
C3 -1.418 -1.074 0.908 4.550 1.724 -5.777
C4 -1.255 0.273 0.493 4.966 -6.523 -4.860
C5 -0.434 0.679 -0.636 -1.800 -6.119 5.145
C6 -0.034 1.896 -0.895 0.419 10.469 -1.165
C7 1.145 2.802 0.246 -9.481 -16.590 7.064
O8 2.091 2.027 0.046 7.534 -3.805 1.045
O9 2.167 1.171 1.275 -0.086 -1.433 -1.685
C10 0.260 -0.369 -1.052 6.355 -1.492 -4.053
C11 0.017 -1.677 -0.808 0.503 -4.616 -0.144
H12 -0.729 -4.217 -0.104 -0.542 2.113 1.470
H13 -1.856 -3.512 1.104 2.360 -0.489 -1.150
H14 -2.219 -1.195 1.393 -5.660 -1.273 4.706
H15 -1.840 0.865 0.887 -5.478 6.205 4.074
H16 0.427 2.123 -1.886 -0.236 -0.524 0.831
H17 -0.943 2.501 -0.812 0.091 0.761 -0.357
H18 1.119 3.569 -0.059 0.516 18.430 -7.579
H19 0.577 2.748 1.230 1.156 -0.058 -1.044
H20 1.889 0.331 0.796 0.418 1.145 1.121
H21 1.453 -0.194 -1.653 -3.971 -0.259 1.292
H22 0.580 -2.567 -1.231 -0.060 1.687 -0.077

**C=C(CO/C=C/CC(=O)O)CC(C)=O**

Energy above the relaxed shape: 0.271 eV

atom x y z Fx Fy Fz
C1 2.090 2.930 0.549 0.007 0.018 0.019
C2 1.327 1.836 0.558 -0.012 0.004 -0.021
C3 1.204 1.022 1.814 0.007 -0.040 -0.015
O4 -0.140 1.028 2.310 -0.006 -0.040 0.107
C5 -0.947 -0.013 2.004 0.175 0.235 0.028
C6 -0.684 -1.094 1.267 0.324 1.153 0.027
C7 -1.772 -2.013 0.979 1.063 -4.403 0.846
C8 -2.142 -2.163 -0.446 -0.397 0.729 -0.476
O9 -1.777 -1.405 -1.309 0.123 -0.073 -0.392
O10 -2.991 -3.180 -0.691 0.114 -0.035 0.171
C11 0.586 1.400 -0.674 0.028 0.027 -0.006
C12 1.185 0.188 -1.366 0.010 -0.030 0.002
C13 0.762 -0.022 -2.793 0.016 0.023 0.004
O14 1.948 -0.565 -0.799 -0.013 0.016 -0.004
H15 2.205 3.531 -0.343 0.002 -0.007 0.003
H16 2.623 3.249 1.435 -0.009 -0.006 -0.015
H17 1.803 1.479 2.598 0.010 -0.002 0.011
H18 1.550 0.001 1.658 0.000 0.022 0.005
H19 -1.921 0.133 2.454 0.009 0.025 -0.045
H20 0.274 -1.242 0.790 -0.080 -0.081 -0.015
H21 -1.426 -3.120 1.288 -0.684 2.029 -0.598
H22 -2.646 -1.908 1.582 -0.695 0.454 0.336
H23 -3.205 -3.136 -1.631 0.043 0.015 0.010
H24 0.537 2.220 -1.393 -0.002 -0.007 0.008
H25 -0.449 1.130 -0.442 -0.020 -0.005 0.007
H26 -0.324 0.001 -2.862 -0.005 -0.002 0.002
H27 1.138 -0.975 -3.154 0.003 -0.002 -0.003
H28 1.159 0.788 -3.407 -0.009 -0.018 0.004

**CS(=O)(=O)/C=N/Cc1ccncc1**

Energy above the relaxed shape: 6.014 eV

atom x y z Fx Fy Fz
C1 -2.435 0.342 2.447 -3.811 2.538 1.028
S2 -1.537 1.924 2.264 3.692 -8.258 3.750
O3 -0.526 1.642 3.299 -0.049 1.302 -1.333
O4 -2.285 3.061 2.396 -2.753 4.111 -0.712
C5 -0.641 1.633 0.697 -0.101 12.934 11.930
N6 -0.813 0.828 -0.019 -3.125 -15.407 -10.788
C7 -0.144 0.705 -1.255 -1.840 -5.593 -1.803
C8 0.852 -0.516 -1.376 -3.839 4.538 3.232
C9 1.142 -1.132 -2.490 -9.718 7.445 -6.786
C10 1.864 -2.108 -2.564 10.163 -10.744 -2.939
N11 2.607 -2.549 -1.484 -0.070 -0.855 -2.152
C12 2.308 -1.936 -0.408 3.864 -3.055 4.971
C13 1.391 -0.988 -0.281 0.491 1.852 2.963
H14 -1.802 -0.493 2.382 0.818 -0.813 -0.474
H15 -3.289 0.416 1.742 0.643 -0.788 -0.002
H16 -2.993 0.327 3.483 1.536 0.419 -1.751
H17 -0.238 2.538 0.536 2.780 3.444 -0.714
H18 0.352 1.521 -1.450 2.825 4.610 -1.275
H19 -0.872 0.507 -2.091 0.361 0.443 0.960
H20 0.347 -0.801 -3.368 2.612 -0.870 1.498
H21 2.334 -2.689 -3.551 -2.156 1.729 2.317
H22 2.913 -2.226 0.633 -1.429 0.492 -2.900
H23 1.438 -0.490 0.648 -0.894 0.527 0.979

**CS(=O)(=O)[C@@H]1CCC=C1C=O**

Energy above the relaxed shape: 1.543 eV

atom x y z Fx Fy Fz
C1 -1.216 2.270 -0.377 -1.995 -1.252 0.813
S2 -0.645 1.195 0.962 5.736 4.884 -3.301
O3 -1.540 1.274 2.032 -1.317 -0.201 2.068
O4 0.794 1.703 1.011 -3.202 -1.793 1.080
C5 -0.564 -0.405 0.345 -2.851 -0.658 -2.285
C6 0.086 -1.278 1.328 1.073 -3.130 2.410
C7 1.608 -1.468 0.968 -4.113 5.330 -2.735
C8 1.440 -1.153 -0.498 1.763 0.323 -2.842
C9 0.262 -0.558 -0.893 2.798 -0.867 0.147
C10 -0.031 -0.269 -2.316 -1.768 -0.607 0.200
O11 -1.149 0.083 -2.680 0.704 0.204 0.296
H12 -0.582 2.265 -1.233 0.721 0.113 -0.166
H13 -2.187 1.864 -0.692 0.069 0.256 -0.022
H14 -1.389 3.242 0.085 0.347 -0.120 -0.064
H15 -1.656 -0.640 0.125 1.147 -0.025 0.422
H16 0.041 -0.913 2.336 -0.389 0.302 0.511
H17 -0.390 -2.303 1.365 0.348 1.141 -0.259
H18 1.993 -2.357 1.088 1.919 -4.533 1.127
H19 2.170 -0.643 1.358 0.568 0.142 0.576
H20 2.333 -1.321 -1.253 -2.001 0.275 1.456
H21 0.679 -0.567 -3.108 0.441 0.220 0.570